# Calculated conformers (gas phase, atoms numbered as in the SMILES, hydrogens last, machine-learned potential, ±0.4 kJ/mol)

## O=C(O)C/N=C\C=C/CCl

| conformer | shape | ΔE (kJ/mol) |
| --- | --- | --- |
| 1 | O1-C2-O3-H11 180°; O1-C2-C4-N5 -180°; C2-C4-N5-C6 180°; N5-C6-C7-C8 -178°; C7-C8-C9-Cl10 -115°; hydrogen bond O3-H···N5 1.92 Å | 0.0 |
| 2 | O1-C2-O3-H11 1°; O1-C2-C4-N5 24°; C2-C4-N5-C6 -76°; N5-C6-C7-C8 179°; C7-C8-C9-Cl10 117° | 8.5 |
| 3 | O1-C2-O3-H11 1°; O1-C2-C4-N5 27°; C2-C4-N5-C6 -79°; N5-C6-C7-C8 -171°; C7-C8-C9-Cl10 -119° | 9.5 |

## O=C(O)C/N=C\C=C\CCl

| conformer | shape | ΔE (kJ/mol) |
| --- | --- | --- |
| 1 | O1-C2-O3-H11 180°; O1-C2-C4-N5 -180°; C2-C4-N5-C6 180°; N5-C6-C7-C8 180°; C7-C8-C9-Cl10 0°; hydrogen bond O3-H···N5 1.91 Å | 0.0 |
| 2 | O1-C2-O3-H11 -1°; O1-C2-C4-N5 -26°; C2-C4-N5-C6 76°; N5-C6-C7-C8 179°; C7-C8-C9-Cl10 119° | 8.6 |
| 3 | O1-C2-O3-H11 -1°; O1-C2-C4-N5 -22°; C2-C4-N5-C6 77°; N5-C6-C7-C8 179°; C7-C8-C9-Cl10 4° | 9.6 |
| 4 | O1-C2-O3-H11 1°; O1-C2-C4-N5 26°; C2-C4-N5-C6 -78°; N5-C6-C7-C8 -174°; C7-C8-C9-Cl10 121° | 10.0 |

## O=C(O)C/N=C/C=C\OC(F)(F)F

| conformer | shape | ΔE (kJ/mol) |
| --- | --- | --- |
| 1 | O1-C2-O3-H14 -179°; O1-C2-C4-N5 168°; C2-C4-N5-C6 -144°; N5-C6-C7-C8 179°; C7-C8-O9-C10 179°; hydrogen bond O3-H···N5 1.96 Å | 0.0 |
| 2 | O1-C2-O3-H14 -178°; O1-C2-C4-N5 168°; C2-C4-N5-C6 -144°; N5-C6-C7-C8 179°; C7-C8-O9-C10 174°; hydrogen bond O3-H···N5 1.96 Å | 0.1 |
| 3 | O1-C2-O3-H14 -180°; O1-C2-C4-N5 180°; C2-C4-N5-C6 180°; N5-C6-C7-C8 -180°; C7-C8-O9-C10 -180°; hydrogen bond O3-H···N5 1.93 Å | 2.0 |
| 4 | O1-C2-O3-H14 -1°; O1-C2-C4-N5 142°; C2-C4-N5-C6 117°; N5-C6-C7-C8 -180°; C7-C8-O9-C10 177° | 6.4 |
| 5 | O1-C2-O3-H14 -1°; O1-C2-C4-N5 136°; C2-C4-N5-C6 116°; N5-C6-C7-C8 180°; C7-C8-O9-C10 -175° | 6.4 |

## O=C(O)C/N=C\C=C\OC(F)(F)F

| conformer | shape | ΔE (kJ/mol) |
| --- | --- | --- |
| 1 | O1-C2-O3-H14 -180°; O1-C2-C4-N5 180°; C2-C4-N5-C6 -180°; N5-C6-C7-C8 180°; C7-C8-O9-C10 180°; hydrogen bond O3-H···N5 1.92 Å | 0.0 |
| 2 | O1-C2-O3-H14 -180°; O1-C2-C4-N5 180°; C2-C4-N5-C6 -180°; N5-C6-C7-C8 -180°; C7-C8-O9-C10 0°; hydrogen bond O3-H···N5 1.92 Å | 4.1 |
| 3 | O1-C2-O3-H14 -1°; O1-C2-C4-N5 -24°; C2-C4-N5-C6 77°; N5-C6-C7-C8 178°; C7-C8-O9-C10 -177° | 8.2 |
| 4 | O1-C2-O3-H14 -1°; O1-C2-C4-N5 -23°; C2-C4-N5-C6 78°; N5-C6-C7-C8 177°; C7-C8-O9-C10 177° | 8.2 |
| 5 | O1-C2-O3-H14 1°; O1-C2-C4-N5 22°; C2-C4-N5-C6 -76°; N5-C6-C7-C8 -177°; C7-C8-O9-C10 -2° | 11.9 |

## O=C(O)/N=C/C=C\C(F)(F)F

| conformer | shape | ΔE (kJ/mol) |
| --- | --- | --- |
| 1 | O1-C2-O3-H12 0°; O1-C2-N4-C5 2°; N4-C5-C6-C7 180°; C6-C7-C8-F9 -60° | 0.0 |
| 2 | O1-C2-O3-H12 180°; O1-C2-N4-C5 1°; N4-C5-C6-C7 180°; C6-C7-C8-F9 61° | 1.3 |
| 3 | O1-C2-O3-H12 179°; O1-C2-N4-C5 10°; N4-C5-C6-C7 -35°; C6-C7-C8-F9 -40° | 17.1 |
| 4 | O1-C2-O3-H12 -2°; O1-C2-N4-C5 40°; N4-C5-C6-C7 -37°; C6-C7-C8-F9 85° | 17.3 |

## O=C(O)/N=C\C=C/C(F)(F)F

| conformer | shape | ΔE (kJ/mol) |
| --- | --- | --- |
| 1 | O1-C2-O3-H12 1°; O1-C2-N4-C5 75°; N4-C5-C6-C7 179°; C6-C7-C8-F9 59° | 0.0 |
| 2 | O1-C2-O3-H12 -173°; O1-C2-N4-C5 -54°; N4-C5-C6-C7 -178°; C6-C7-C8-F9 60° | 6.3 |